**Isomers (calculated, isolated molecules, 298.15 K)**

C12H11F3O2 (±3 kJ/mol)

isomer: ΔH relative to the lowest isomer listed (kJ/mol)
C#CCOCOCc1ccc(C(F)(F)F)cc1: 306.6
O=C(OCC1CC1)c1cccc(C(F)(F)F)c1: 99.8
O=C(OCC(F)(F)F)c1cccc(C2CC2)c1: 98.1
O=CCC(CC=O)c1ccc(C(F)(F)F)cc1: 97.0
O=C1[C@@H](Oc2ccccc2)CC[C@@H]1C(F)(F)F: 91.2
O=C(CCC(=O)C(F)(F)F)Cc1ccccc1: 77.1
O=C1[C@@H](OC(F)(F)F)CC[C@@H]1c1ccccc1: 64.4
CC(=O)OC/C=C/c1cccc(C(F)(F)F)c1: 60.8
COC(=O)c1cccc(/C=C/CC(F)(F)F)c1: 50.3
CCC(=O)CC(=O)c1ccc(C(F)(F)F)cc1: 46.7
O=C1O[C@@H](C(F)(F)F)C[C@@H]1Cc1ccccc1: 5.7
O=C1O[C@@H](Cc2ccccc2)C[C@@H]1C(F)(F)F: 0.0

C11H8BN3O2 (±3 kJ/mol)

N#Cc1ccc(-c2nccc(B(O)O)n2)cc1: 30.0
OB(O)c1ccc2cnc3ncncc3c2c1: 0.0

C6H17N3 (±1.7 kJ/mol)

CN(C)CNCN(C)C: 63.0
CN(C)[C@@H](CN)CCN: 15.7
CN(C)C[C@@H](N)CCN: 0.0

C7H11NO2 (±1.9 kJ/mol)

C=CC[C@@H](C[C@@H]1CO1)N=O: 336.4
C#CN1CCO[C@@H](OC)C1: 224.2
CC#CCN(C)C(=O)CO: 96.5
CC(=O)OC/N=C/C1CC1: 41.5
O=C[C@@H]1CO[C@H]2NCC[C@@H]12: 4.2
N#CCC[C@@H](CO)CC=O: 0.0

C14H23F3 (±1.1 kJ/mol)

CC[C@@H]1C[C@@H]2CCCC[C@@H](C(F)F)[C@@H]2[C@H](F)C1: 18.2
CC[C@@H]1C[C@H]2CCCC[C@@H](C(F)F)[C@@H]2[C@H](F)C1: 7.2
CC[C@@H]1C[C@@H]2CCCC[C@@H](C(F)F)[C@H]2[C@H](F)C1: 6.9
CC[C@@H]1C[C@@H]2CCCC[C@H](C(F)F)[C@H]2[C@@H](F)C1: 0.0

C16H27F3N2S2 (±1.4 kJ/mol)

CC[C@@]1(N(C)[C@@H]2N[C@@H]3CCSCC[C@@H]3[C@@H]2C(F)(F)F)CCCS1: 29.7
CC[C@@]1(N(C)[C@@H]2N[C@@H]3CCSCC[C@H]3[C@H]2C(F)(F)F)CCCS1: 5.3
CC[C@@]1(N(C)[C@@H]2N[C@@H]3CCSCC[C@H]3[C@@H]2C(F)(F)F)CCCS1: 2.4
CC[C@@]1(N(C)[C@@H]2N[C@@H]3CCSCC[C@@H]3[C@H]2C(F)(F)F)CCCS1: 0.0

C6H5F2NO2S (±2 kJ/mol)

O=C(O)N(c1cccs1)C(F)F: 2.6
Nc1scc(C(=O)O)c1C(F)F: 0.0

C11H24OS2Si (±1 kJ/mol)

CCO[C@@H]1CSC[C@@](SC)([Si](C)(C)C)C1: 15.2
CCO[C@@H]1CSC[C@](SC)([Si](C)(C)C)C1: 0.0